Calculated enthalpies of isomers of C2H2ClNO (isolated molecules, 298.15 K, machine-learned potential, ±0.011 eV)

| isomer | relative enthalpy (eV) |
| --- | --- |
| O=C=NCCl | 0.000 |
| [O-][N+]#CCCl | 2.672 |
| N#C[C@H](O)Cl | 0.556 |